# Computed acidities (isolated molecules, 298.15 K, ±2 kJ/mol)

## COCC(O)(C#N)CN(C)C

ion formed	atom	deprotonation enthalpy (kJ/mol)
COCC([O-])(C#N)CN(C)C	O	1480.5

## C=Cc1ccc2ccc(S(C)(=O)=O)nc2c1

ion formed	atom	deprotonation enthalpy (kJ/mol)
C=Cc1ccc2ccc(S([CH2-])(=O)=O)nc2c1	C	1515.8

## CC(=O)NCOC(=O)Cc1ccccc1

ion formed	atom	deprotonation enthalpy (kJ/mol)
CC(=O)NCOC(=O)[CH-]c1ccccc1	C	1446.0
CC(=O)[N-]COC(=O)Cc1ccccc1	N	1474.3
[CH2-]C(=O)NCOC(=O)Cc1ccccc1	C	1536.1

## COC1CN(S(C)(=O)=O)CCO1

ion formed	atom	deprotonation enthalpy (kJ/mol)
[CH2-]S(=O)(=O)N1CCOC(OC)C1	C	1520.7